Calculated enthalpies of isomers (isolated molecules, 298.15 K)

**C6H8O3 (±0.018 eV)**

| isomer | relative enthalpy (eV) |
| --- | --- |
| C=C(C)[C@H]1O[C@@H]1C(=O)O | 0.000 |
| C=C(CC(=O)O)[C@H]1CO1 | 0.074 |
| C=CC[C@H]1O[C@@H]1C(=O)O | 0.137 |
| CC(=O)CC(=O)[C@H]1CO1 | 0.248 |
| CC(=O)C[C@H]1O[C@@H]1C=O | 0.381 |
| C=C(OC(C)=O)[C@H]1CO1 | 0.448 |

**C12H23N3OS (±0.012 eV)**

| isomer | relative enthalpy (eV) |
| --- | --- |
| N[C@H]1SCC[C@]2(OCC3CCCC3)NCN[C@H]12 | 0.000 |
| N[C@H]1SCC[C@@]2(OCC3CCCC3)NCN[C@H]12 | 0.007 |
| N[C@H]1SCC[C@@]2(OCC3CCCC3)NCN[C@@H]12 | 0.028 |
| N[C@H]1SCC[C@]2(OCC3CCCC3)NCN[C@@H]12 | 0.039 |

**C10H10N2O2 (±0.03 eV)**

| isomer | relative enthalpy (eV) |
| --- | --- |
| Nc1ccc([C@H]2CC(=O)NC2=O)cc1 | 0.000 |
| COC(=O)c1nc2ccc(C)cc2[nH]1 | 0.510 |
| NCc1cc2ccc(C(N)=O)cc2o1 | 0.782 |
| N#C[C@H]1Cc2c[nH]cc2C[C@@H]1C(=O)O | 0.811 |
| CC(=O)OC[C@H](C#N)c1ccncc1 | 1.296 |
| N#CCNC(=O)c1cccc(CO)c1 | 1.326 |
| N#CCC(=O)NCOc1ccccc1 | 1.363 |
| N#CCC(=O)C[C@H](O)c1ccncc1 | 1.759 |
| COc1cc2ccncc2cc1NO | 3.007 |
| COc1ccc(C/C(C#N)=N/O)cc1 | 3.537 |
| NCC#CCc1ccc([N+](=O)[O-])cc1 | 5.565 |
| NCC1=C[C@H]1c1ccc([N+](=O)[O-])cc1 | 6.192 |

**C6H12FN (±0.016 eV)**

| isomer | relative enthalpy (eV) |
| --- | --- |
| C[C@H]1CC[C@H](F)CN1 | 0.000 |
| N[C@H](CF)C1CCC1 | 0.964 |
| N[C@H](CCF)C1CC1 | 1.053 |
| C/C(=C\N(C)C)CF | 1.187 |

**C8H10O2 (±0.009 eV)**

| isomer | relative enthalpy (eV) |
| --- | --- |
| C#C[C@H]1CO[C@@H](C(C)=O)C1 | 0.000 |
| C#C[C@H]1CO[C@H](C(C)=O)C1 | 0.012 |

**C2H5FO2 (±0.011 eV)**

| isomer | relative enthalpy (eV) |
| --- | --- |
| CC(O)(O)F | 0.000 |
| OC[C@H](O)F | 0.674 |
| OC(O)CF | 0.800 |
| OCOCF | 1.065 |
| C[C@H](F)OO | 3.055 |
| OOCCF | 3.635 |

**C17H20ClNOS (±0.013 eV)**

| isomer | relative enthalpy (eV) |
| --- | --- |
| CC(=O)c1cc(Cl)cc(C[C@H](C#N)C[C@H]2CCCCS2)c1 | 0.000 |
| CC(=O)c1cc(Cl)cc(C[C@H](C#N)C[C@@H]2CCCCS2)c1 | 0.060 |

**C13H19FN4O3S (±0.04 eV)**

| isomer | relative enthalpy (eV) |
| --- | --- |
| CC(C)N1CC[C@H](C(=O)c2ncncc2S(N)(=O)=O)C[C@H]1F | 0.000 |
| CS[C@H]1CCC[C@@]1(C)NC(=O)[C@@H](CO)c1nnnc(F)c1O | 0.642 |